Deprotonation enthalpies, calculated (isolated molecules, 298.15 K, ±0.5 kcal/mol):

Cc1cccc(NC(=O)C[N+](=O)[O-])c1

ion formed: atom; deprotonation enthalpy (kcal/mol)
Cc1cccc(NC(=O)[CH-][N+](=O)[O-])c1: C; 325.6
Cc1cccc([N-]C(=O)C[N+](=O)[O-])c1: N; 335.9

C#CCNC(=O)OCC=O

C#CC[N-]C(=O)OCC=O: N; 345.8
C#CCNC(=O)O[CH-]C=O: C; 346.3
[C-]#CCNC(=O)OCC=O: C; 365.8

C#CCC(C)(O)OC

C#CCC(C)([O-])OC: O; 360.1
[C-]#CCC(C)(O)OC: C; 371.8

CC(=O)OC1OC1Br

[CH2-]C(=O)OC1OC1Br: C; 355.4

O=C(O)c1csc(Cc2ccccc2)n1

O=C([O-])c1csc(Cc2ccccc2)n1: O; 340.9